Distorted molecules: computed positions (Å), relaxed positions (Å), forces (eV/Å, ±0.009) and work on the way back, half of force times distance (eV); atoms in the order of the SMILES, hydrogens last

# FC[C@@H]1CC[C@@H](Cl)CC1

atom	x (Å)	y (Å)	z (Å)	x0 (Å)	y0 (Å)	z0 (Å)	Fx (eV/Å)	Fy (eV/Å)	Fz (eV/Å)	work (eV)
F1	-0.59	2.71	1.95	-0.57	2.65	1.92	-0.07	-0.19	-0.94	0.02
C2	-0.54	2.35	0.57	-0.52	2.31	0.57	3.65	-0.85	1.72	0.05
C3	0.13	0.96	0.43	0.12	0.96	0.39	-2.73	0.10	-1.15	0.04
C4	0.22	0.62	-1.07	0.26	0.64	-1.10	4.40	1.80	1.03	0.09
C5	0.85	-0.74	-1.29	0.89	-0.73	-1.32	2.67	1.29	-2.13	0.09
C6	0.09	-1.74	-0.61	0.09	-1.80	-0.61	-1.54	-2.60	0.58	0.08
Cl7	0.85	-3.36	-0.89	0.87	-3.40	-0.86	0.01	0.08	0.21	0.00
C8	-0.08	-1.48	0.87	-0.05	-1.51	0.87	0.92	-1.28	0.99	0.03
C9	-0.74	-0.17	1.10	-0.68	-0.14	1.09	2.13	1.43	-1.61	0.09
H10	-1.49	2.28	0.22	-1.54	2.32	0.20	-2.72	0.24	-0.97	0.08
H11	0.08	3.12	0.07	0.05	3.09	0.06	-0.47	-0.20	0.15	0.01
H12	1.12	0.99	0.77	1.12	1.00	0.83	1.38	-0.04	1.04	0.03
H13	0.86	1.42	-1.60	0.86	1.41	-1.60	-1.04	-1.14	0.64	0.01
H14	-0.70	0.63	-1.47	-0.73	0.67	-1.56	-3.46	0.16	-1.64	0.13
H15	1.91	-0.76	-0.92	1.91	-0.73	-0.92	-0.93	0.16	-0.08	0.00
H16	0.97	-0.94	-2.40	0.96	-0.96	-2.38	-0.43	0.07	1.17	0.01
H17	-0.91	-1.89	-1.04	-0.90	-1.89	-1.07	0.06	0.28	-0.12	0.00
H18	-0.61	-2.31	1.36	-0.64	-2.29	1.34	0.00	0.26	-0.37	0.01
H19	0.92	-1.49	1.34	0.95	-1.54	1.32	-0.21	0.07	-0.20	0.00
H20	-1.71	-0.16	0.69	-1.70	-0.14	0.69	-1.34	0.18	-0.61	0.00
H21	-0.79	0.09	2.10	-0.76	0.07	2.15	-0.28	0.18	2.30	0.05

Sum of the work: 0.82 eV. Energy above the relaxed shape: 0.84 eV

# CC(=O)Oc1cccc(Cc2cccs2)c1

atom	x (Å)	y (Å)	z (Å)	x0 (Å)	y0 (Å)	z0 (Å)	Fx (eV/Å)	Fy (eV/Å)	Fz (eV/Å)	work (eV)
C1	-0.64	-4.49	-0.37	-0.65	-4.49	-0.33	-1.67	0.03	2.14	0.05
C2	-0.40	-3.06	0.01	-0.38	-3.05	-0.03	-0.87	-1.10	-1.18	0.01
O3	0.66	-2.54	-0.09	0.68	-2.50	-0.10	0.44	0.99	0.44	0.02
O4	-1.59	-2.45	0.39	-1.53	-2.43	0.37	1.69	0.67	-0.40	0.06
C5	-1.41	-1.06	0.65	-1.45	-1.08	0.70	-1.87	-1.13	4.18	0.15
C6	-1.78	-0.68	2.01	-1.81	-0.71	1.98	0.16	0.35	-2.89	0.04
C7	-1.82	0.70	2.27	-1.77	0.64	2.32	0.36	-3.87	0.93	0.15
C8	-1.37	1.56	1.35	-1.36	1.58	1.38	0.23	4.42	-1.26	0.03
C9	-1.07	1.22	0.03	-1.02	1.20	0.09	1.07	-0.69	0.86	0.06
C10	-0.48	2.24	-0.93	-0.52	2.20	-0.91	-1.92	-2.22	0.17	0.08
C11	0.95	2.26	-0.95	0.98	2.24	-0.97	4.64	-0.21	0.14	0.07
C12	1.93	1.29	-0.57	1.88	1.29	-0.58	-5.21	-0.22	0.40	0.13
C13	3.20	1.73	-0.85	3.23	1.67	-0.84	2.88	-6.38	2.49	0.25
C14	3.35	2.87	-1.40	3.33	2.90	-1.41	2.84	5.69	-2.89	0.07
S15	1.88	3.61	-1.64	1.79	3.61	-1.64	-2.41	0.37	0.02	0.11
C16	-1.05	-0.16	-0.27	-1.07	-0.15	-0.25	-2.14	4.05	7.08	0.11
H17	-0.90	-4.98	0.61	-0.89	-5.01	0.59	0.13	0.16	-1.27	0.01
H18	0.22	-4.95	-0.77	0.23	-4.93	-0.78	0.89	-0.23	-0.39	0.00
H19	-1.50	-4.57	-1.04	-1.51	-4.58	-1.00	0.13	-0.03	0.19	0.00
H20	-2.13	-1.47	2.66	-2.11	-1.46	2.69	0.09	0.16	0.26	0.01
H21	-1.97	0.98	3.27	-2.04	0.95	3.32	-0.55	0.70	1.21	0.04
H22	-1.34	2.66	1.68	-1.32	2.63	1.66	0.07	-1.69	-0.81	0.03
H23	-0.95	3.13	-0.65	-0.90	3.19	-0.66	-0.40	2.07	0.36	0.05
H24	-0.86	1.99	-1.90	-0.92	1.96	-1.90	-0.19	-0.04	-0.68	0.01
H25	1.54	0.31	-0.13	1.60	0.35	-0.14	1.24	1.53	-0.66	0.07
H26	4.04	1.03	-0.63	4.09	1.05	-0.60	-0.40	0.74	-0.16	0.00
H27	4.28	3.44	-1.76	4.22	3.43	-1.70	-1.62	-1.33	0.82	0.08
H28	-0.83	-0.39	-1.12	-0.80	-0.48	-1.25	2.43	-2.79	-9.12	0.75

Sum of the work: 2.44 eV. Energy above the relaxed shape: 2.30 eV

# CC(=O)O[C@H]1NC(=O)[C@@H]1C(F)F

atom	x (Å)	y (Å)	z (Å)	x0 (Å)	y0 (Å)	z0 (Å)	Fx (eV/Å)	Fy (eV/Å)	Fz (eV/Å)	work (eV)
C1	-0.24	-2.28	2.27	-0.28	-2.39	2.33	-1.02	-4.98	9.10	0.57
C2	0.09	-1.73	1.11	0.04	-1.87	0.97	2.40	-4.00	-13.44	1.16
O3	0.34	-2.56	-0.01	0.34	-2.54	0.01	-0.74	4.05	5.61	0.10
O4	-0.03	-0.47	0.83	-0.07	-0.52	0.91	0.57	0.00	2.47	0.09
C5	0.40	-0.01	-0.43	0.26	0.01	-0.37	-16.66	2.89	2.50	1.27
N6	-0.79	-0.41	-1.50	-0.70	-0.28	-1.41	3.57	4.31	3.09	0.58
C7	-1.05	0.96	-1.68	-1.07	1.02	-1.62	-4.82	1.91	-4.39	-0.03
O8	-1.78	1.60	-2.69	-1.79	1.55	-2.41	4.58	-3.68	6.38	0.96
C9	-0.29	1.40	-0.33	-0.16	1.49	-0.47	5.73	0.41	-5.72	0.79
C10	0.99	2.44	-0.74	0.90	2.47	-0.87	-15.38	1.95	-9.26	1.32
F11	1.67	2.76	0.11	1.76	2.68	0.16	9.55	2.89	12.61	0.63
F12	1.61	2.18	-1.81	1.63	1.96	-1.90	5.49	-6.01	-5.45	0.96
H13	-0.05	-3.44	2.51	-0.13	-3.46	2.36	-0.02	2.37	-1.81	0.11
H14	0.35	-1.88	3.13	0.34	-1.89	3.07	-0.83	0.43	-0.57	0.02
H15	-1.32	-2.25	2.51	-1.32	-2.15	2.57	0.31	0.74	-0.11	0.03
H16	1.22	-0.30	-0.60	1.29	-0.23	-0.61	11.17	-3.26	-2.97	0.29
H17	-0.83	-1.31	-1.86	-0.84	-1.13	-1.93	-0.35	-0.94	-1.43	-0.03
H18	-0.67	1.66	0.62	-0.70	1.85	0.41	-0.91	0.12	0.51	-0.03
H19	0.65	3.34	-1.37	0.50	3.43	-1.19	-2.62	0.82	2.87	0.49

Sum of the work: 9.29 eV. Energy above the relaxed shape: 9.18 eV

# c1coc(-c2ccc(-c3cccs3)cc2)c1

atom	x (Å)	y (Å)	z (Å)	x0 (Å)	y0 (Å)	z0 (Å)	Fx (eV/Å)	Fy (eV/Å)	Fz (eV/Å)	work (eV)
C1	-2.54	4.04	-1.81	-2.56	4.06	-1.80	-1.49	1.96	-1.23	0.03
C2	-2.31	3.29	-2.92	-2.30	3.29	-2.89	0.82	-0.34	2.13	0.04
O3	-1.60	2.18	-2.55	-1.63	2.17	-2.53	-0.51	0.41	0.56	0.01
C4	-1.48	2.26	-1.18	-1.45	2.22	-1.18	1.47	-2.32	-0.37	0.07
C5	-0.75	1.10	-0.58	-0.74	1.11	-0.56	0.08	1.08	0.83	0.01
C6	-0.23	0.04	-1.32	-0.29	0.03	-1.33	-2.14	1.19	-2.97	0.07
C7	0.35	-1.03	-0.76	0.38	-1.03	-0.72	1.49	-1.00	2.55	0.07
C8	0.62	-1.05	0.64	0.62	-1.04	0.65	-0.20	0.15	0.74	0.00
C9	1.37	-2.18	1.30	1.34	-2.15	1.27	-1.40	1.69	-1.51	0.07
C10	2.26	-3.00	0.69	2.27	-2.98	0.69	0.67	-0.16	0.37	0.00
C11	2.80	-3.94	1.62	2.78	-3.96	1.59	0.59	-0.82	-1.42	0.02
C12	2.24	-3.88	2.84	2.23	-3.86	2.84	-1.01	1.48	0.11	0.02
S13	1.10	-2.57	2.91	1.09	-2.58	2.92	0.21	-0.71	0.79	0.01
C14	0.14	0.04	1.43	0.16	0.04	1.41	0.54	-0.97	-2.13	0.03
C15	-0.50	1.08	0.80	-0.51	1.10	0.82	-0.60	1.15	1.18	0.03
C16	-2.03	3.38	-0.68	-2.01	3.36	-0.68	0.19	-0.21	0.01	0.00
H17	-3.10	5.00	-1.84	-3.09	5.00	-1.79	0.54	-0.84	0.13	0.01
H18	-2.49	3.39	-3.94	-2.52	3.40	-3.93	-0.35	0.25	-1.44	0.00
H19	-0.47	0.03	-2.42	-0.47	0.02	-2.39	0.51	0.01	1.24	0.02
H20	0.70	-1.86	-1.32	0.70	-1.86	-1.33	0.06	-0.41	-0.56	0.00
H21	2.58	-2.86	-0.33	2.59	-2.88	-0.33	0.05	-0.18	0.05	0.00
H22	3.53	-4.68	1.33	3.52	-4.69	1.33	-0.02	0.06	0.12	0.00
H23	2.40	-4.45	3.71	2.43	-4.46	3.71	0.33	-0.67	0.78	0.01
H24	0.36	0.06	2.47	0.34	0.07	2.48	0.05	0.10	0.78	0.00
H25	-0.82	1.94	1.45	-0.85	1.92	1.43	0.20	-0.91	-0.90	0.02
H26	-2.03	3.71	0.34	-2.02	3.67	0.35	-0.08	0.02	0.18	0.00

Sum of the work: 0.54 eV. Energy above the relaxed shape: 0.52 eV